**Conformers (computed, gas phase, atoms numbered as in the SMILES, hydrogens last, machine-learned potential, ±0.4 kJ/mol)**

**COC(=O)/C=C/C=C\C=C/B(O)O**

{"conformer": "1", "shape": "C1-O2-C3-O4 0°; O2-C3-C5-C6 -180°; C5-C6-C7-C8 -179°; C7-C8-C9-C10 179°; C9-C10-B11-O12 -178°", "energy_above_the_lowest_kj_per_mol": 0.0}
{"conformer": "2", "shape": "C1-O2-C3-O4 0°; O2-C3-C5-C6 0°; C5-C6-C7-C8 179°; C7-C8-C9-C10 -173°; C9-C10-B11-O12 35°", "energy_above_the_lowest_kj_per_mol": 7.7}
{"conformer": "3", "shape": "C1-O2-C3-O4 0°; O2-C3-C5-C6 179°; C5-C6-C7-C8 180°; C7-C8-C9-C10 179°; C9-C10-B11-O12 0°", "energy_above_the_lowest_kj_per_mol": 11.2}
{"conformer": "4", "shape": "C1-O2-C3-O4 0°; O2-C3-C5-C6 -1°; C5-C6-C7-C8 179°; C7-C8-C9-C10 180°; C9-C10-B11-O12 180°", "energy_above_the_lowest_kj_per_mol": 13.8}

**COC(=O)/C=C/C=C/C=C/C#N**

{"conformer": "1", "shape": "C1-O2-C3-O4 0°; O2-C3-C5-C6 -180°; C5-C6-C7-C8 180°; C7-C8-C9-C10 180°", "energy_above_the_lowest_kj_per_mol": 0.0}
{"conformer": "2", "shape": "C1-O2-C3-O4 0°; O2-C3-C5-C6 -2°; C5-C6-C7-C8 180°; C7-C8-C9-C10 180°", "energy_above_the_lowest_kj_per_mol": 3.0}
{"conformer": "3", "shape": "C1-O2-C3-O4 0°; O2-C3-C5-C6 -180°; C5-C6-C7-C8 23°; C7-C8-C9-C10 -179°", "energy_above_the_lowest_kj_per_mol": 13.2}
{"conformer": "4", "shape": "C1-O2-C3-O4 0°; O2-C3-C5-C6 -179°; C5-C6-C7-C8 -180°; C7-C8-C9-C10 25°", "energy_above_the_lowest_kj_per_mol": 13.6}

**COC(=O)/C=C/C=C\C=C/C#N**

{"conformer": "1", "shape": "C1-O2-C3-O4 0°; O2-C3-C5-C6 -180°; C5-C6-C7-C8 -180°; C7-C8-C9-C10 180°", "energy_above_the_lowest_kj_per_mol": 0.0}
{"conformer": "2", "shape": "C1-O2-C3-O4 0°; O2-C3-C5-C6 -2°; C5-C6-C7-C8 180°; C7-C8-C9-C10 -179°", "energy_above_the_lowest_kj_per_mol": 3.6}
{"conformer": "3", "shape": "C1-O2-C3-O4 0°; O2-C3-C5-C6 -179°; C5-C6-C7-C8 41°; C7-C8-C9-C10 -173°", "energy_above_the_lowest_kj_per_mol": 13.7}
{"conformer": "4", "shape": "C1-O2-C3-O4 1°; O2-C3-C5-C6 0°; C5-C6-C7-C8 41°; C7-C8-C9-C10 -174°", "energy_above_the_lowest_kj_per_mol": 16.5}

**COC(=O)/C=C/C=C/C=C/C(C)=O**

{"conformer": "1", "shape": "C1-O2-C3-O4 0°; O2-C3-C5-C6 180°; C5-C6-C7-C8 180°; C7-C8-C9-C10 180°; C9-C10-C11-C12 0°", "energy_above_the_lowest_kj_per_mol": 0.0}
{"conformer": "2", "shape": "C1-O2-C3-O4 0°; O2-C3-C5-C6 -179°; C5-C6-C7-C8 -179°; C7-C8-C9-C10 -179°; C9-C10-C11-C12 -179°", "energy_above_the_lowest_kj_per_mol": 0.5}
{"conformer": "3", "shape": "C1-O2-C3-O4 0°; O2-C3-C5-C6 0°; C5-C6-C7-C8 -180°; C7-C8-C9-C10 180°; C9-C10-C11-C12 0°", "energy_above_the_lowest_kj_per_mol": 2.6}
{"conformer": "4", "shape": "C1-O2-C3-O4 0°; O2-C3-C5-C6 -1°; C5-C6-C7-C8 179°; C7-C8-C9-C10 179°; C9-C10-C11-C12 179°", "energy_above_the_lowest_kj_per_mol": 3.6}
{"conformer": "5", "shape": "C1-O2-C3-O4 0°; O2-C3-C5-C6 -180°; C5-C6-C7-C8 22°; C7-C8-C9-C10 180°; C9-C10-C11-C12 -1°", "energy_above_the_lowest_kj_per_mol": 13.1}

**COC(=O)/C=C/C=C/C=C\C(C)=O**

{"conformer": "1", "shape": "C1-O2-C3-O4 0°; O2-C3-C5-C6 -179°; C5-C6-C7-C8 -179°; C7-C8-C9-C10 -180°; C9-C10-C11-C12 -180°", "energy_above_the_lowest_kj_per_mol": 0.0}
{"conformer": "2", "shape": "C1-O2-C3-O4 0°; O2-C3-C5-C6 2°; C5-C6-C7-C8 -179°; C7-C8-C9-C10 -179°; C9-C10-C11-C12 -179°", "energy_above_the_lowest_kj_per_mol": 1.7}
{"conformer": "3", "shape": "C1-O2-C3-O4 0°; O2-C3-C5-C6 -178°; C5-C6-C7-C8 -180°; C7-C8-C9-C10 -179°; C9-C10-C11-C12 0°", "energy_above_the_lowest_kj_per_mol": 8.6}
{"conformer": "4", "shape": "C1-O2-C3-O4 0°; O2-C3-C5-C6 2°; C5-C6-C7-C8 -179°; C7-C8-C9-C10 -179°; C9-C10-C11-C12 0°", "energy_above_the_lowest_kj_per_mol": 11.5}
{"conformer": "5", "shape": "C1-O2-C3-O4 0°; O2-C3-C5-C6 -180°; C5-C6-C7-C8 19°; C7-C8-C9-C10 179°; C9-C10-C11-C12 178°", "energy_above_the_lowest_kj_per_mol": 11.9}

**COC(=O)/C=C/C=C\C=C/C(C)=O**

{"conformer": "1", "shape": "C1-O2-C3-O4 0°; O2-C3-C5-C6 179°; C5-C6-C7-C8 179°; C7-C8-C9-C10 -178°; C9-C10-C11-C12 180°", "energy_above_the_lowest_kj_per_mol": 0.0}
{"conformer": "2", "shape": "C1-O2-C3-O4 0°; O2-C3-C5-C6 0°; C5-C6-C7-C8 179°; C7-C8-C9-C10 -179°; C9-C10-C11-C12 -180°", "energy_above_the_lowest_kj_per_mol": 3.3}
{"conformer": "3", "shape": "C1-O2-C3-O4 0°; O2-C3-C5-C6 179°; C5-C6-C7-C8 180°; C7-C8-C9-C10 -178°; C9-C10-C11-C12 1°", "energy_above_the_lowest_kj_per_mol": 9.6}
{"conformer": "4", "shape": "C1-O2-C3-O4 0°; O2-C3-C5-C6 1°; C5-C6-C7-C8 -179°; C7-C8-C9-C10 180°; C9-C10-C11-C12 2°", "energy_above_the_lowest_kj_per_mol": 12.4}
{"conformer": "5", "shape": "C1-O2-C3-O4 0°; O2-C3-C5-C6 -178°; C5-C6-C7-C8 39°; C7-C8-C9-C10 -170°; C9-C10-C11-C12 -170°", "energy_above_the_lowest_kj_per_mol": 13.1}